# Isomers (calculated, isolated molecules, 298.15 K)

## C13H13ClO (±1 kJ/mol)

isomer: enthalpy above the lowest of these (kJ/mol)
- CC(=O)C/C=C/C=C/c1ccc(Cl)cc1: 0.0
- CC(=O)C/C=C\C=C\c1ccc(Cl)cc1: 1.4
- CC(=O)C/C=C/C=C\c1ccc(Cl)cc1: 9.5
- CC(=O)C/C=C\C=C/c1ccc(Cl)cc1: 12.4

## C10H14O2 (±0.9 kJ/mol)

- C#C[C@@H]1C[C@@H](C(=O)O)CC[C@@H]1C: 0.0
- C#C[C@@H]1C[C@H](C(=O)O)CC[C@H]1C: 0.9
- C#C[C@@H]1C[C@@H](C(=O)O)CC[C@H]1C: 2.0
- C#C[C@@H]1C[C@H](C(=O)O)CC[C@@H]1C: 8.4

## C12H11NO2 (±1 kJ/mol)

- C#CCCC(=O)O/N=C/c1ccccc1: 0.0
- C#CCCC(=O)O/N=C\c1ccccc1: 8.9

## C12H18BNO4S2 (±4 kJ/mol)

- COC(=O)c1cc(C[C@@H](B(O)O)C2SCCCS2)c[nH]1: 0.0
- CS[C@@H]1CCC[C@H](S(=O)(=O)c2ccc(B(O)O)cn2)C1: 44.7

## C11H14O (±2 kJ/mol)

- CC(C)(C)c1cccc(C=O)c1: 0.0
- C[C@@H](C=O)CCc1ccccc1: 21.0
- C=C(OCCC)c1ccccc1: 75.0
- C=Cc1cccc(CCOC)c1: 105.1
- C#CC[C@@H]1CC[C@@H](CC=C)C1=O: 223.2
- C=C[C@@H](C#CC)O/C=C/C(=C)C: 359.7

## C7H12F3N (±2 kJ/mol)

- CCN1CC[C@@H](C(F)(F)F)C1: 0.0
- CC(C)C/N=C/CC(F)(F)F: 13.4
- N[C@@H](CC1CC1)CC(F)(F)F: 52.3